Geometry and vibrations of CSc1cnc(/C=N\c2nnsc2OC(F)(F)F)nc1, C9H6F3N5OS2 (calculated, isolated molecules, Å, at the energy minimum):

Frequencies (harmonic, cm-1): 12, 24, 30, 42, 58, 70, 84, 120, 123, 174, 199, 234, 247, 271, 309, 328, 374, 380, 410, 416, 455, 476, 507, 544, 556, 581, 609, 630, 640, 656, 682, 712, 746, 773, 796, 804, 846, 894, 920, 929, 974, 977, 980, 992, 1024, 1046, 1143, 1210, 1220, 1227, 1242, 1273, 1291, 1312, 1327, 1332, 1360, 1400, 1415, 1460, 1479, 1493, 1569, 1582, 1595, 1710, 3050, 3143, 3155, 3155, 3168, 3198
Zero-point energy: 100.3 kcal/mol
Entropy at 298.15 K (vibrations below 60 cm^-1 counted as 60): 581.1 J/(mol K)
Rotational constants (GHz): 0.459, 0.164, 0.162

26
CSc1cnc(/C=N\c2nnsc2OC(F)(F)F)nc1 C9H6F3N5OS2
C 0.471 0.469 -3.025
C -1.032 -2.598 2.594
O 0.244 -2.515 3.060
F -1.507 -3.767 2.966
N 1.977 -2.069 0.664
H -1.345 3.852 -1.086
H -2.540 4.306 -2.312
C 1.695 -1.134 1.656
N 2.020 0.801 2.710
F -1.090 -2.505 1.272
C 0.962 -0.683 -1.137
F -1.804 -1.638 3.098
N 0.192 0.067 -0.353
C 1.702 -1.828 -0.556
C -0.353 1.337 -2.299
C -2.035 3.470 -1.835
N 2.309 0.086 1.677
S 0.957 0.021 3.748
H 2.032 -2.554 -1.292
H -2.778 2.821 -1.378
C 0.913 -1.358 2.757
H -1.088 1.667 -0.287
S -1.156 2.628 -3.157
H 0.600 0.597 -4.093
C -0.463 1.069 -0.934
N 1.117 -0.540 -2.460